Computed deprotonation enthalpies (gas phase, 298.15 K, from a machine-learned potential, ±2 kJ/mol)

OC1C2C=CC12:

{"ion_formed": "[O-]C1C2C=CC12", "atom": "O", "deprotonation_enthalpy_kj_per_mol": 1496}

O=C(O)c1cc(C2CC2)n[nH]1:

{"ion_formed": "O=C([O-])c1cc(C2CC2)n[nH]1", "atom": "O", "deprotonation_enthalpy_kj_per_mol": 1393}
{"ion_formed": "O=C(O)c1cc(C2CC2)n[n-]1", "atom": "N", "deprotonation_enthalpy_kj_per_mol": 1438}

C=CCS(=O)(=O)NCBr:

{"ion_formed": "C=C[CH-]S(=O)(=O)NCBr", "atom": "C", "deprotonation_enthalpy_kj_per_mol": 1458}